**Computed bonds broken and formed (isolated molecules, 298.15 K, bond dissociation enthalpies in kJ/mol, from a machine-learned potential, ±3 kJ/mol)**

CCC1CC(C(C)(C)C)CCC1=O + CCl → CC + CCC1CC(C(C)(C)Cl)CCC1=O
Broken: C-C in CCC1CC(C(C)(C)C)CCC1=O 358, C-Cl in CCl 350
Formed: C-C in CC 377, C-Cl in CCC1CC(C(C)(C)Cl)CCC1=O 353
ΔH = 708 - 730 = -22 kJ/mol